Calculated geometry (gas phase, Å, at the energy minimum)

25
C9H13NO2
H 1.0228 2.9602 -1.1093
C 0.6895 1.9238 -1.0650
O -0.7378 0.3354 2.8336
C -0.5430 -1.1006 -1.4480
H 0.1664 1.8051 1.0248
H 1.6410 -0.5470 -0.2149
H 1.2617 1.3513 -1.7946
H -1.8097 -1.9304 -2.9516
C 0.8759 -0.1577 0.4613
O 0.4135 -1.0005 -2.1882
C -1.8905 -1.5481 -1.9390
H 2.2423 -0.1630 2.1523
H 0.6360 -0.5616 3.9851
C -0.4483 -0.7924 0.0347
H -2.3084 -2.3064 -1.2773
H 1.8864 1.7119 0.6796
H -1.3056 -0.1864 0.3299
C 0.3134 -0.2405 2.9775
H -0.5867 -1.7535 0.5425
H 1.4138 -1.6734 1.9162
C 1.2723 -0.5880 1.8716
N -1.8325 1.8771 -1.7706
C -0.7146 1.9032 -1.4754
C 0.9033 1.3697 0.3500
H -2.5613 -0.6882 -1.9253
SMILES: CC(=O)C[C@H](CC=O)CCC#N

37
C9H19NO5S3
H -1.1336 3.8213 1.1937
H -0.6799 -2.3410 0.9065
H -0.6205 1.0866 2.3614
C -0.6318 1.0897 0.1887
C -0.4232 3.0601 1.5120
O 1.8854 0.9190 2.2023
H 0.8452 -0.4981 -1.3916
H -2.1219 1.7173 1.6624
S -0.2624 -2.4156 -2.0264
H -2.8333 -0.2673 0.8338
C -1.0416 1.6676 1.5459
H -3.1340 -0.7996 -2.3391
O -1.4563 -3.0803 -1.5767
H 0.7210 -1.2969 1.1898
N 3.3144 2.1006 0.4880
C -0.2152 -0.7470 -1.3971
H 0.0119 3.3474 2.4666
H 1.0072 -3.2744 -0.2184
H 2.0305 -2.6667 -1.5547
H 3.4007 2.8006 1.2090
C -2.3988 -0.6459 -0.0906
H -1.2363 1.5942 -0.5744
O 2.5722 -0.1978 0.0859
H -0.7944 -1.0090 2.0392
S 2.1673 0.9795 0.8008
H -2.6092 -1.7087 -0.1448
C -0.3603 -1.3152 1.0890
H 1.1486 -4.2129 -1.7327
C 1.1311 -3.2175 -1.2944
H -0.6968 -0.1744 -2.1926
O 0.6293 3.0293 0.5220
C 0.7446 1.7424 -0.0192
C -0.8689 -0.4208 -0.0451
O -0.0025 -2.3148 -3.4337
S -3.3146 0.1654 -1.4297
H 4.1858 1.6623 0.2289
H 1.0404 1.8208 -1.0648
SMILES: C[C@](CS)(CS(C)(=O)=O)[C@H]1CCO[C@H]1S(N)(=O)=O

37
C9H19NO5S3
C 0.6770 0.3968 -0.6209
N -2.1494 -0.4301 -1.8267
C -2.5160 -2.6307 1.1751
H 2.7900 -0.2129 1.1651
O 0.2656 2.5996 -1.4181
H -1.5105 -0.1251 0.7996
H -2.6677 -3.6885 0.9724
H 1.7887 -1.1781 2.2577
H -0.1516 2.0320 1.4836
C -0.6581 -0.6033 1.2852
O -0.3467 0.3151 -3.4571
H -3.0757 -0.4686 -2.2304
S 0.7490 1.2875 3.4978
H 1.5919 1.9941 1.3746
H 1.4596 2.0077 -3.0047
H -2.7473 -2.4092 2.2133
S -1.3060 0.8063 -2.5149
H -1.1612 1.6504 -0.3434
C 0.6607 0.0930 0.9010
H -1.6580 -1.3182 -1.8531
H 0.5228 -0.5540 -1.1269
H -0.7911 -0.5641 2.3680
S -0.7984 -2.3363 0.8872
O -0.5523 -2.5383 -0.5199
C -0.3893 1.4163 -1.0750
H 1.9328 -1.6361 0.5696
O -2.2788 1.7758 -2.9017
O -0.0491 -3.1056 1.8349
C 1.5509 2.2446 -1.9460
C 1.9914 1.0319 -1.1326
H 2.5605 0.3287 -1.7352
H 2.6217 1.3480 -0.3047
C 1.8663 -0.7851 1.2463
H 1.9655 0.7461 3.6135
H 2.1906 3.1130 -1.8174
H -3.1035 -2.0199 0.4951
C 0.7253 1.4173 1.6887
SMILES: C[C@](CS)(CS(C)(=O)=O)[C@@H]1CCO[C@H]1S(N)(=O)=O